A relaxed molecule: calculated positions (Å); atoms in the order of the SMILES, hydrogens last

Positions:
O1 -2.868 -0.887 -2.149
C2 -1.807 -1.036 -1.634
C3 -1.481 -1.519 -0.242
C4 0.004 -1.215 -0.071
C5 0.244 0.014 0.802
C6 -0.219 1.408 0.311
C7 1.018 1.999 1.024
C8 1.662 0.595 0.979
C9 0.465 -0.956 -1.491
O10 1.573 -0.864 -1.913
O11 -0.631 -0.785 -2.317
H12 -2.122 -1.014 0.476
H13 -1.702 -2.585 -0.203
H14 0.573 -2.057 0.322
H15 -0.193 -0.189 1.783
H16 -0.122 1.502 -0.771
H17 -1.205 1.756 0.611
H18 1.542 2.811 0.527
H19 0.780 2.297 2.043
H20 2.254 0.460 0.075
H21 2.234 0.264 1.841

Bonds of each atom but hydrogen, with their lengths:
O1: C2 1.189
C2: O1 1.189, C3 1.509, O11 1.383
C3: C2 1.509, C4 1.525, H12 1.087, H13 1.089
C4: C3 1.525, C5 1.526, C9 1.515, H14 1.090
C5: C4 1.526, C6 1.549, C8 1.543, H15 1.093
C6: C5 1.549, C7 1.545, H16 1.090, H17 1.088
C7: C6 1.545, C8 1.545, H18 1.087, H19 1.088
C8: C5 1.543, C7 1.545, H20 1.089, H21 1.086
C9: C4 1.515, O10 1.189, O11 1.383
O10: C9 1.189
O11: C2 1.383, C9 1.383

Double bonds: O1=C2, C9=O10

C4 [C@H]: H14, C5, C9 anticlockwise seen from C3

SMILES: O=C1C[C@H](C2CCC2)C(=O)O1